# Computed electron affinities of radicals (isolated molecules, 298.15 K, from a machine-learned potential, ±0.02 eV)

radical: anion, electron affinity (eV)
COCC1=CC=C[N]1: COCc1ccc[n-]1, 2.307
[O]N=CC1CCCCN1: [O-]N=CC1CCCCN1, 1.702
C=CCC=N[O]: C=CCC=N[O-], 1.611